Calculated heats of reaction (isolated molecules, 298.15 K, ±0.6 kcal/mol)

reaction: ΔH (kcal/mol)
CC(CCF)C(F)(F)F + ClCl (chlorine) ⇌ FCCC(CCl)C(F)(F)F + Cl (hydrogen chloride): -25.9
CC(CCF)C(F)(F)F + ClCl (chlorine) ⇌ CC(CC(F)Cl)C(F)(F)F + Cl (hydrogen chloride): -30.5
CC(CCF)C1CC1 + ClCl (chlorine) ⇌ FCCC(CCl)C1CC1 + Cl (hydrogen chloride): -29.0
CC(CCF)C1CC1 + [H][H] (hydrogen) ⇌ CC(C)C(C)CCF: -34.8
CC(CCF)N(C)C + ClCl (chlorine) ⇌ CC(CCF)N(C)CCl + Cl (hydrogen chloride): -33.9
CC(CCF)N(C)C + C (methane) ⇌ CCC(C)N(C)C + CF (fluoromethane): 6.3
CC(CCF)[N+](=O)[O-] + ClCl (chlorine) ⇌ CC(C(Cl)CF)[N+](=O)[O-] + Cl (hydrogen chloride): -26.3
CC(CCF)[N+](=O)[O-] + C (methane) ⇌ CCC(C)[N+](=O)[O-] + CF (fluoromethane): 5.2
CC(CCF)c1ccccc1 + O[N+](=O)[O-] (nitric acid) ⇌ CC(CCF)c1cccc([N+](=O)[O-])c1 + O (water): -31.0
CC(CCF)c1ccccc1 + C (methane) ⇌ CCC(C)c1ccccc1 + CF (fluoromethane): 6.5
CC(CCN(C)C)C(=O)OO + [H][H] (hydrogen) ⇌ CC(CCN(C)C)C(=O)O + O (water): -79.0
CC(CCN(C)C)C(=O)OO + ClCl (chlorine) ⇌ CC(CCN(C)CCl)C(=O)OO + Cl (hydrogen chloride): -34.2